Computed reaction thermochemistry (isolated molecules, 298.15 K, ±3 kJ/mol):

reaction	ΔH (kJ/mol)	ΔG (kJ/mol)
C#Cc1ccc(N)nc1 + hydrogen, [H][H] -> C=Cc1ccc(N)nc1	-171	-134
C#Cc1ccc(N)nc1 + chlorine, ClCl -> C#Cc1ccc(N)nc1Cl + hydrogen chloride, Cl	-125	-123
C#Cc1ccc(N)nc1 + nitric acid, O[N+](=O)[O-] -> C#Cc1ccc(N)nc1[N+](=O)[O-] + water, O	-106	-102
C#Cc1ccc(N)nc1 + chlorine, ClCl -> C#Cc1cnc(N)cc1Cl + hydrogen chloride, Cl	-119	-117
C#Cc1ccc(N)nc1 + nitric acid, O[N+](=O)[O-] -> C#Cc1cnc(N)cc1[N+](=O)[O-] + water, O	-102	-96
C#Cc1ccc(N)nc1 + methane, C -> acetylene, C#C + Cc1ccc(N)nc1	36	34